**Calculated conformers (isolated molecules, atoms numbered as in the SMILES, hydrogens last, machine-learned potential, ±0.1 kcal/mol)**

**OCC/C=C\CS**

conformer: shape | ΔE (kcal/mol)
1: H8-O1-C2-C3 -59°; O1-C2-C3-C4 60°; C2-C3-C4-C5 -105°; C4-C5-C6-S7 104°; C5-C6-S7-H17 -72° | 0.00
2: H8-O1-C2-C3 63°; O1-C2-C3-C4 -69°; C2-C3-C4-C5 92°; C4-C5-C6-S7 -110°; C5-C6-S7-H17 -58° | 0.25
3: H8-O1-C2-C3 -72°; O1-C2-C3-C4 -67°; C2-C3-C4-C5 97°; C4-C5-C6-S7 -109°; C5-C6-S7-H17 54° | 1.27
4: H8-O1-C2-C3 -57°; O1-C2-C3-C4 62°; C2-C3-C4-C5 -100°; C4-C5-C6-S7 -100°; C5-C6-S7-H17 -56° | 1.51
5: H8-O1-C2-C3 -179°; O1-C2-C3-C4 -175°; C2-C3-C4-C5 -109°; C4-C5-C6-S7 -109°; C5-C6-S7-H17 56° | 2.15

**c1c[nH]c(CN[C@]23CCCO[C@@H]2CCC3)c1**

1: N3-C4-C5-N6 36°; C4-C5-N6-C7 -172°; C5-N6-C7-C8 -51°; N6 on C7 axial; C15 on C7 equatorial; C13 on C12 equatorial | 0.00
2: N3-C4-C5-N6 -48°; C4-C5-N6-C7 -75°; C5-N6-C7-C8 -46°; N6 on C7 axial; C15 on C7 equatorial; C13 on C12 equatorial; hydrogen bond N6-H···O11 2.27 Å | 0.05
3: N3-C4-C5-N6 50°; C4-C5-N6-C7 71°; C5-N6-C7-C8 -99°; N6 on C7 axial; C15 on C7 equatorial; C13 on C12 equatorial | 2.69
4: N3-C4-C5-N6 -157°; C4-C5-N6-C7 -173°; C5-N6-C7-C8 -51°; N6 on C7 axial; C15 on C7 equatorial; C13 on C12 equatorial | 2.71
5: N3-C4-C5-N6 37°; C4-C5-N6-C7 77°; C5-N6-C7-C8 -121°; N6 on C7 axial; C15 on C7 equatorial; C13 on C12 equatorial | 3.17

**CS(=O)(=O)[C@H]1CN[C@H]2CCOC[C@H]12**

1: C1-S2-C5-C6 68°; N7 on C8 equatorial; C5 on C13 equatorial | 0.00
2: C1-S2-C5-C6 -59°; N7 on C8 equatorial; C5 on C13 equatorial | 0.81
3: C1-S2-C5-C6 -62°; N7 on C8 equatorial; C5 on C13 equatorial | 1.61
4: C1-S2-C5-C6 64°; N7 on C8 equatorial; C5 on C13 equatorial | 1.76
5: C1-S2-C5-C6 70° | 4.43

**CS(=O)(=O)[C@H]1CN[C@@H]2CCOC[C@H]21**

1: C1-S2-C5-C6 62°; N7 on C8 equatorial; C5 on C13 equatorial | 0.00
2: C1-S2-C5-C6 170°; N7 on C8 equatorial; C5 on C13 equatorial | 0.78
3: C1-S2-C5-C6 -59°; N7 on C8 equatorial; C5 on C13 equatorial | 1.90
4: C1-S2-C5-C6 61° | 6.28
5: C1-S2-C5-C6 171° | 6.84